# Conformers, computed (isolated molecules, atoms numbered as in the SMILES, hydrogens last, from a machine-learned potential, ±0.004 eV)

## O=C(CF)OCO

conformer: shape | ΔE (eV)
1: O1-C2-C3-F4 2°; O1-C2-O5-C6 -1°; C2-O5-C6-O7 68°; O5-C6-O7-H12 -75°; hydrogen bond O7-H···O1 2.25 Å | 0.000
2: O1-C2-C3-F4 -173°; O1-C2-O5-C6 2°; C2-O5-C6-O7 -67°; O5-C6-O7-H12 74°; hydrogen bond O7-H···O1 2.21 Å | 0.014
3: O1-C2-C3-F4 -3°; O1-C2-O5-C6 0°; C2-O5-C6-O7 -178°; O5-C6-O7-H12 -71° | 0.157
4: O1-C2-C3-F4 -173°; O1-C2-O5-C6 1°; C2-O5-C6-O7 -174°; O5-C6-O7-H12 -68° | 0.160

## O=C(CF)OCOC(F)(F)F

1: O1-C2-C3-F4 174°; O1-C2-O5-C6 2°; C2-O5-C6-O7 80°; O5-C6-O7-C8 76°; C6-O7-C8-F9 51° | 0.000
2: O1-C2-C3-F4 -1°; O1-C2-O5-C6 -2°; C2-O5-C6-O7 -177°; O5-C6-O7-C8 90°; C6-O7-C8-F9 -178° | 0.030
3: O1-C2-C3-F4 -3°; O1-C2-O5-C6 -5°; C2-O5-C6-O7 -84°; O5-C6-O7-C8 177°; C6-O7-C8-F9 -61° | 0.042
4: O1-C2-C3-F4 177°; O1-C2-O5-C6 0°; C2-O5-C6-O7 177°; O5-C6-O7-C8 -91°; C6-O7-C8-F9 177° | 0.047
5: O1-C2-C3-F4 -172°; O1-C2-O5-C6 -3°; C2-O5-C6-O7 -82°; O5-C6-O7-C8 177°; C6-O7-C8-F9 60° | 0.061

## O=C(CF)OCc1cccs1

1: O1-C2-C3-F4 3°; O1-C2-O5-C6 4°; C2-O5-C6-C7 83°; O5-C6-C7-C8 -92° | 0.000
2: O1-C2-C3-F4 -170°; O1-C2-O5-C6 0°; C2-O5-C6-C7 -85°; O5-C6-C7-C8 -100° | 0.016
3: O1-C2-C3-F4 4°; O1-C2-O5-C6 0°; C2-O5-C6-C7 -180°; O5-C6-C7-C8 -105° | 0.040
4: O1-C2-C3-F4 -176°; O1-C2-O5-C6 0°; C2-O5-C6-C7 -177°; O5-C6-C7-C8 -102° | 0.054
5: O1-C2-C3-F4 177°; O1-C2-O5-C6 -1°; C2-O5-C6-C7 179°; O5-C6-C7-C8 14° | 0.091

## O=C(CN[N+](=O)[O-])OCF

1: O1-C2-C3-N4 -14°; C2-C3-N4-N5 -62°; C3-N4-N5-O6 -24°; O1-C2-O8-C9 -4°; C2-O8-C9-F10 -84° | 0.000
2: O1-C2-C3-N4 -10°; C2-C3-N4-N5 -65°; C3-N4-N5-O6 -24°; O1-C2-O8-C9 2°; C2-O8-C9-F10 83° | 0.034
3: O1-C2-C3-N4 162°; C2-C3-N4-N5 -56°; C3-N4-N5-O6 -23°; O1-C2-O8-C9 0°; C2-O8-C9-F10 84° | 0.041
4: O1-C2-C3-N4 -13°; C2-C3-N4-N5 155°; C3-N4-N5-O6 23°; O1-C2-O8-C9 -4°; C2-O8-C9-F10 -82° | 0.049
5: O1-C2-C3-N4 13°; C2-C3-N4-N5 63°; C3-N4-N5-O6 -159°; O1-C2-O8-C9 0°; C2-O8-C9-F10 178° | 0.078